Computed effects of one substituent (gas phase, 298.15 K, ±1.8 kJ/mol)

**Bond dissociation enthalpy**

| substituent | molecule | product | bond dissociation enthalpy (kJ/mol) |
| --- | --- | --- | --- |
| hydroxy | OCc1ncccc1O | OCc1nc[c]cc1O + [H] | 473 |
| acetamido | CC(=O)Nc1cccnc1CO | CC(=O)Nc1c[c]cnc1CO + [H] | 473 |
| amino | Nc1cccnc1CO | Nc1c[c]cnc1CO + [H] | 474 |
| hydroxymethyl | OCc1cccnc1CO | OCc1c[c]cnc1CO + [H] | 476 |
| 2-oxopropyl | CC(=O)Cc1cccnc1CO | CC(=O)Cc1c[c]cnc1CO + [H] | 476 |
| chloro | OCc1ncccc1Cl | OCc1nc[c]cc1Cl + [H] | 477 |
| formyl | O=Cc1cccnc1CO | O=Cc1c[c]cnc1CO + [H] | 479 |
| nitro | O=[N+]([O-])c1cccnc1CO | O=[N+]([O-])c1c[c]cnc1CO + [H] | 481 |

| substituent | molecule | product | bond dissociation enthalpy (kJ/mol) |
| --- | --- | --- | --- |
| isopropyl | CC(C)CNCCN | CC(C)CN[CH]CN + [H] | 377 |
| hydroxymethyl | NCCNCCO | NC[CH]NCCO + [H] | 379 |
| dimethylamino | CN(C)CNCCN | CN(C)CN[CH]CN + [H] | 381 |
| cyano | N#CCNCCN | N#CCN[CH]CN + [H] | 383 |
| methoxy | COCNCCN | COCN[CH]CN + [H] | 384 |
| amino | NCCNCN | NC[CH]NCN + [H] | 385 |
| methoxycarbonyl | COC(=O)CNCCN | COC(=O)CN[CH]CN + [H] | 390 |
| acetoxy | CC(=O)OCNCCN | CC(=O)OCN[CH]CN + [H] | 394 |

**Proton affinity**

| substituent | molecule | product | proton affinity (kJ/mol) |
| --- | --- | --- | --- |
| fluoro | O=C(CO)NCF | OCC(=[OH+])NCF | 853 |
| chloro | O=C(CO)NCCl | OCC(=[OH+])NCCl | 858 |
| hydroxy | O=C(CO)NCO | OCNC(=[OH+])CO | 881 |
| 4-(trifluoromethyl)phenyl | O=C(CO)NCc1ccc(C(F)(F)F)cc1 | OCC(=[OH+])NCc1ccc(C(F)(F)F)cc1 | 888 |
| ethynyl | C#CCNC(=O)CO | C#CCNC(=[OH+])CO | 889 |
| amino | NCNC(=O)CO | NCNC(=[OH+])CO | 896 |
| methyl | CCNC(=O)CO | CCNC(=[OH+])CO | 896 |
| hydroxymethyl | O=C(CO)NCCO | OCCNC(=[OH+])CO | 927 |